## Calculated conformers (gas phase, atoms numbered as in the SMILES, hydrogens last, ±0.4 kJ/mol)

### c1cc(CSC2CCC2)nc(Cc2ccc3cnnnc3c2)c1

{"conformer": "1", "shape": "C2-C3-C4-S5 -71°; C3-C4-S5-C6 -58°; C4-S5-C6-C7 -169°; N10-C11-C12-C13 -71°; C11-C12-C13-C14 -95°", "relative_energy_kj_per_mol": 0.00}
{"conformer": "2", "shape": "C2-C3-C4-S5 72°; C3-C4-S5-C6 55°; C4-S5-C6-C7 169°; N10-C11-C12-C13 68°; C11-C12-C13-C14 -82°", "relative_energy_kj_per_mol": 1.28}
{"conformer": "3", "shape": "C2-C3-C4-S5 -91°; C3-C4-S5-C6 -71°; C4-S5-C6-C7 -71°; N10-C11-C12-C13 -63°; C11-C12-C13-C14 -75°", "relative_energy_kj_per_mol": 3.41}
{"conformer": "4", "shape": "C2-C3-C4-S5 105°; C3-C4-S5-C6 -65°; C4-S5-C6-C7 -68°; N10-C11-C12-C13 83°; C11-C12-C13-C14 -58°", "relative_energy_kj_per_mol": 11.07}
{"conformer": "5", "shape": "C2-C3-C4-S5 109°; C3-C4-S5-C6 -53°; C4-S5-C6-C7 -170°; N10-C11-C12-C13 -84°; C11-C12-C13-C14 64°", "relative_energy_kj_per_mol": 15.59}

### CCCC(=O)/N=C\CC#N

{"conformer": "1", "shape": "C1-C2-C3-C4 -70°; C2-C3-C4-O5 -14°; C3-C4-N6-C7 -119°; N6-C7-C8-C9 147°", "relative_energy_kj_per_mol": 0.00}
{"conformer": "2", "shape": "C1-C2-C3-C4 71°; C2-C3-C4-O5 9°; C3-C4-N6-C7 -118°; N6-C7-C8-C9 140°", "relative_energy_kj_per_mol": 0.82}
{"conformer": "3", "shape": "C1-C2-C3-C4 63°; C2-C3-C4-O5 -137°; C3-C4-N6-C7 -131°; N6-C7-C8-C9 138°", "relative_energy_kj_per_mol": 1.82}
{"conformer": "4", "shape": "C1-C2-C3-C4 -59°; C2-C3-C4-O5 111°; C3-C4-N6-C7 -124°; N6-C7-C8-C9 143°", "relative_energy_kj_per_mol": 3.11}

### COC(=O)C#CCC(F)F

{"conformer": "1", "shape": "C1-O2-C3-O4 0°; C6-C7-C8-F9 175°", "relative_energy_kj_per_mol": 0.00}
{"conformer": "2", "shape": "C1-O2-C3-O4 0°; C6-C7-C8-F9 176°", "relative_energy_kj_per_mol": 0.22}
{"conformer": "3", "shape": "C1-O2-C3-O4 0°; C6-C7-C8-F9 -60°", "relative_energy_kj_per_mol": 4.12}
{"conformer": "4", "shape": "C1-O2-C3-O4 -179°; C6-C7-C8-F9 179°", "relative_energy_kj_per_mol": 20.09}
{"conformer": "5", "shape": "C1-O2-C3-O4 -180°; C6-C7-C8-F9 -59°", "relative_energy_kj_per_mol": 20.40}

### O=C(O)C/C=N/CC(=O)O

{"conformer": "1", "shape": "O1-C2-O3-H11 0°; O1-C2-C4-C5 -6°; C2-C4-C5-N6 -131°; C5-N6-C7-C8 -143°; N6-C7-C8-O9 168°; hydrogen bond O10-H···N6 1.97 Å", "relative_energy_kj_per_mol": 0.00}
{"conformer": "2", "shape": "O1-C2-O3-H11 -178°; O1-C2-C4-C5 172°; C2-C4-C5-N6 8°; C5-N6-C7-C8 -76°; N6-C7-C8-O9 25°; hydrogen bond O3-H···N6 1.74 Å", "relative_energy_kj_per_mol": 1.06}
{"conformer": "3", "shape": "O1-C2-O3-H11 0°; O1-C2-C4-C5 4°; C2-C4-C5-N6 128°; C5-N6-C7-C8 179°; N6-C7-C8-O9 180°; hydrogen bond O10-H···N6 1.94 Å", "relative_energy_kj_per_mol": 1.80}
{"conformer": "4", "shape": "O1-C2-O3-H11 0°; O1-C2-C4-C5 5°; C2-C4-C5-N6 131°; C5-N6-C7-C8 -97°; N6-C7-C8-O9 28°", "relative_energy_kj_per_mol": 2.49}

### O=C(O)C/C=N\CC(=O)O

{"conformer": "1", "shape": "O1-C2-O3-H11 0°; O1-C2-C4-C5 -1°; C2-C4-C5-N6 178°; C5-N6-C7-C8 178°; N6-C7-C8-O9 -180°; hydrogen bond O10-H···N6 1.92 Å", "relative_energy_kj_per_mol": 0.00}
{"conformer": "2", "shape": "O1-C2-O3-H11 0°; O1-C2-C4-C5 -167°; C2-C4-C5-N6 -127°; C5-N6-C7-C8 180°; N6-C7-C8-O9 180°; hydrogen bond O10-H···N6 1.92 Å", "relative_energy_kj_per_mol": 8.69}

### NC(=O)NC(=O)Oc1ncncn1

{"conformer": "1", "shape": "H14-N1-C2-O3 180°; N1-C2-N4-C5 -1°; C2-N4-C5-O6 1°; N4-C5-O7-C8 -175°; C5-O7-C8-N9 -106°; hydrogen bond N1-H···O6 1.98 Å", "relative_energy_kj_per_mol": 0.00}
{"conformer": "2", "shape": "H14-N1-C2-O3 179°; N1-C2-N4-C5 0°; C2-N4-C5-O6 1°; N4-C5-O7-C8 2°; C5-O7-C8-N9 -5°; hydrogen bond N1-H···O6 1.95 Å; hydrogen bond N4-H···N9 1.87 Å", "relative_energy_kj_per_mol": 7.34}
{"conformer": "3", "shape": "H14-N1-C2-O3 1°; N1-C2-N4-C5 0°; C2-N4-C5-O6 -180°; N4-C5-O7-C8 -177°; C5-O7-C8-N9 80°", "relative_energy_kj_per_mol": 19.70}